## Conformers (computed, isolated molecules, atoms numbered as in the SMILES, hydrogens last, ±0.004 eV)

### C#Cc1nc(/N=C(\C#N)[C@H]2CCN(P(C)C)[C@H](C=C)C2)no1

{"conformer": "1", "shape": "N4-C5-N6-C7 -125°; N6-C7-C10-C11 122°; C12-N13-P14-C15 62°; N13-C17-C18-C19 -135°; C7 on C10 equatorial; P14 on N13 equatorial; C18 on C17 axial", "relative_energy_ev": 0.000}
{"conformer": "2", "shape": "N4-C5-N6-C7 -50°; N6-C7-C10-C11 -11°; C12-N13-P14-C15 62°; N13-C17-C18-C19 117°; C7 on C10 equatorial; P14 on N13 equatorial; C18 on C17 axial", "relative_energy_ev": 0.005}
{"conformer": "3", "shape": "N4-C5-N6-C7 -40°; N6-C7-C10-C11 116°; C12-N13-P14-C15 -121°; N13-C17-C18-C19 129°; C7 on C10 equatorial; P14 on N13 equatorial; C18 on C17 axial", "relative_energy_ev": 0.043}
{"conformer": "4", "shape": "N4-C5-N6-C7 43°; N6-C7-C10-C11 123°; C12-N13-P14-C15 177°; N13-C17-C18-C19 128°; C7 on C10 equatorial; P14 on N13 equatorial; C18 on C17 axial", "relative_energy_ev": 0.174}
{"conformer": "5", "shape": "N4-C5-N6-C7 -44°; N6-C7-C10-C11 -118°; C12-N13-P14-C15 96°; N13-C17-C18-C19 0°", "relative_energy_ev": 0.183}

### C#Cc1nc(/N=C(\C#N)[C@H]2CCN(P(C)C)[C@@H](C=C)C2)no1

{"conformer": "1", "shape": "N4-C5-N6-C7 46°; N6-C7-C10-C11 -5°; C12-N13-P14-C15 -42°; N13-C17-C18-C19 -135°; C7 on C10 equatorial; P14 on N13 equatorial; C18 on C17 equatorial", "relative_energy_ev": 0.000}
{"conformer": "2", "shape": "N4-C5-N6-C7 -125°; N6-C7-C10-C11 -116°; C12-N13-P14-C15 -41°; N13-C17-C18-C19 -134°; C7 on C10 equatorial; P14 on N13 equatorial; C18 on C17 equatorial", "relative_energy_ev": 0.002}
{"conformer": "3", "shape": "N4-C5-N6-C7 -40°; N6-C7-C10-C11 -10°; C12-N13-P14-C15 -60°; N13-C17-C18-C19 134°; C7 on C10 equatorial; P14 on N13 axial; C18 on C17 equatorial", "relative_energy_ev": 0.052}
{"conformer": "4", "shape": "N4-C5-N6-C7 48°; N6-C7-C10-C11 -3°; C12-N13-P14-C15 -98°; N13-C17-C18-C19 -133°; C7 on C10 equatorial; P14 on N13 equatorial; C18 on C17 equatorial", "relative_energy_ev": 0.073}
{"conformer": "5", "shape": "N4-C5-N6-C7 -44°; N6-C7-C10-C11 -10°; C12-N13-P14-C15 -99°; N13-C17-C18-C19 -134°; C7 on C10 equatorial; P14 on N13 equatorial; C18 on C17 equatorial", "relative_energy_ev": 0.075}

### OCC1CCN(C2CC2)CC1

{"conformer": "1", "shape": "H12-O1-C2-C3 64°; O1-C2-C3-C4 -177°; C5-N6-C7-C8 -83°; C2 on C3 equatorial; C7 on N6 equatorial", "relative_energy_ev": 0.000}
{"conformer": "2", "shape": "H12-O1-C2-C3 66°; O1-C2-C3-C4 60°; C5-N6-C7-C8 -84°; C2 on C3 equatorial; C7 on N6 equatorial", "relative_energy_ev": 0.018}
{"conformer": "3", "shape": "H12-O1-C2-C3 62°; O1-C2-C3-C4 59°; C5-N6-C7-C8 -153°; C2 on C3 axial; C7 on N6 equatorial", "relative_energy_ev": 0.070}
{"conformer": "4", "shape": "H12-O1-C2-C3 -70°; O1-C2-C3-C4 64°; C5-N6-C7-C8 -153°; C2 on C3 axial; C7 on N6 equatorial", "relative_energy_ev": 0.088}
{"conformer": "5", "shape": "H12-O1-C2-C3 -10°; O1-C2-C3-C4 62°; C5-N6-C7-C8 -152°; hydrogen bond O1-H···N6 1.84 Å", "relative_energy_ev": 0.165}

### C=C[C@H](O/C=C\c1ccc(N)cc1)C(C)=O

{"conformer": "1", "shape": "C1-C2-C3-O4 1°; C2-C3-O4-C5 165°; C3-O4-C5-C6 152°; C5-C6-C7-C8 6°; C9-C10-N11-H25 156°", "relative_energy_ev": 0.000}
{"conformer": "2", "shape": "C1-C2-C3-O4 6°; C2-C3-O4-C5 79°; C3-O4-C5-C6 -161°; C5-C6-C7-C8 174°; C9-C10-N11-H25 -157°", "relative_energy_ev": 0.015}
{"conformer": "3", "shape": "C1-C2-C3-O4 -132°; C2-C3-O4-C5 69°; C3-O4-C5-C6 -169°; C5-C6-C7-C8 176°; C9-C10-N11-H25 156°", "relative_energy_ev": 0.084}
{"conformer": "4", "shape": "C1-C2-C3-O4 -14°; C2-C3-O4-C5 -67°; C3-O4-C5-C6 -175°; C5-C6-C7-C8 -3°; C9-C10-N11-H25 156°", "relative_energy_ev": 0.102}

### FC(F)(F)NCn1nnc(Cl)n1

{"conformer": "1", "shape": "F1-C2-N5-C6 61°; C2-N5-C6-N7 -71°; N5-C6-N7-N8 116°", "relative_energy_ev": 0.000}
{"conformer": "2", "shape": "F1-C2-N5-C6 -175°; C2-N5-C6-N7 -157°; N5-C6-N7-N8 105°", "relative_energy_ev": 0.099}
{"conformer": "3", "shape": "F1-C2-N5-C6 -59°; C2-N5-C6-N7 111°; N5-C6-N7-N8 -105°", "relative_energy_ev": 0.102}
{"conformer": "4", "shape": "F1-C2-N5-C6 61°; C2-N5-C6-N7 -131°; N5-C6-N7-N8 -93°", "relative_energy_ev": 0.104}

### C=Cc1[nH]ncc1C

{"conformer": "1", "shape": "C1-C2-C3-N4 174°", "relative_energy_ev": 0.000}
{"conformer": "2", "shape": "C1-C2-C3-N4 1°", "relative_energy_ev": 0.002}